Relaxed molecules: calculated positions (Å); atoms in the order of the SMILES, hydrogens last

## CO[C@](O)(CC1CC1)C(=O)O

atom	x (Å)	y (Å)	z (Å)
C1	0.059	1.122	3.003
O2	-0.139	0.016	2.138
C3	-0.340	0.361	0.796
O4	-1.428	1.218	0.636
C5	-0.595	-0.943	0.057
C6	-0.761	-0.750	-1.425
C7	0.442	-0.823	-2.329
C8	-0.581	-1.926	-2.336
C9	0.905	1.091	0.261
O10	0.875	2.212	-0.182
O11	2.021	0.368	0.371
H12	0.181	0.708	3.999
H13	0.962	1.680	2.740
H14	-0.798	1.793	2.986
H15	-1.083	2.065	0.326
H16	0.229	-1.626	0.265
H17	-1.499	-1.362	0.498
H18	-1.528	-0.041	-1.705
H19	1.395	-1.037	-1.870
H20	0.480	-0.161	-3.180
H21	-1.232	-2.010	-3.192
H22	-0.302	-2.866	-1.882
H23	2.739	0.913	0.025

Double bond: C9=O10

Angles: C1–O2–C3 114°, O2–C3–O4 112°, O2–C3–C5 106°, O2–C3–C9 110°, O4–C3–C5 110°, O4–C3–C9 107°, C5–C3–C9 112°, C3–C5–C6 113°, C5–C6–C7 120°, C5–C6–C8 119°, C7–C6–C8 60°, C6–C7–C8 60°, C6–C8–C7 60°, C3–C9–O10 123°, C3–C9–O11 113°, O10–C9–O11 124°

## COCc1nccc(-c2ccco2)n1

atom	x (Å)	y (Å)	z (Å)
C1	1.176	-2.651	-3.068
O2	1.554	-1.295	-3.195
C3	1.668	-0.653	-1.962
C4	0.357	-0.305	-1.287
N5	-0.784	-0.525	-1.936
C6	-1.897	-0.168	-1.285
C7	-1.884	0.395	-0.022
C8	-0.631	0.578	0.562
C9	-0.472	1.156	1.884
C10	0.627	1.421	2.642
C11	0.143	1.991	3.856
C12	-1.209	2.029	3.742
O13	-1.605	1.526	2.547
N14	0.493	0.225	-0.070
H15	1.903	-3.197	-2.460
H16	1.161	-3.069	-4.069
H17	0.185	-2.747	-2.624
H18	2.259	-1.246	-1.253
H19	2.208	0.279	-2.133
H20	-2.831	-0.345	-1.803
H21	-2.791	0.677	0.489
H22	1.642	1.226	2.351
H23	0.720	2.328	4.699
H24	-1.994	2.369	4.392

Aromatic bonds: C4:N5, C4:N14, N5:C6, C6:C7, C7:C8, C8:N14, C9:C10, C9:O13, C10:C11, C11:C12, C12:O13

Angles: C1–O2–C3 113°, O2–C3–C4 115°, C3–C4–N5 119°, C3–C4–N14 114°, N5–C4–N14 127°, C4–N5–C6 116°, N5–C6–C7 123°, C6–C7–C8 116°, C7–C8–C9 122°, C7–C8–N14 122°, C9–C8–N14 116°, C8–C9–C10 132°, C8–C9–O13 117°, C10–C9–O13 110°, C9–C10–C11 106°, C10–C11–C12 106°, C11–C12–O13 111°, C9–O13–C12 107°, C4–N14–C8 117°

## N#C[C@](O)(Cc1ccccc1)C[C@H]1CO1

atom	x (Å)	y (Å)	z (Å)
N1	-0.449	0.961	-2.826
C2	0.195	0.895	-1.867
C3	1.008	0.829	-0.624
O4	2.186	1.588	-0.790
C5	1.477	-0.615	-0.391
C6	0.375	-1.615	-0.180
C7	0.012	-1.996	1.112
C8	-1.018	-2.906	1.325
C9	-1.700	-3.447	0.240
C10	-1.343	-3.078	-1.052
C11	-0.310	-2.171	-1.260
C12	0.171	1.363	0.543
C13	-0.375	2.735	0.267
C14	-0.224	3.827	1.224
O15	0.617	3.763	0.068
H16	1.967	2.517	-0.635
H17	2.094	-0.888	-1.248
H18	2.130	-0.576	0.482
H19	0.547	-1.584	1.959
H20	-1.284	-3.193	2.332
H21	-2.502	-4.155	0.401
H22	-1.864	-3.499	-1.900
H23	-0.037	-1.890	-2.269
H24	-0.657	0.680	0.742
H25	0.823	1.383	1.417
H26	-1.187	2.792	-0.449
H27	-0.930	4.645	1.216
H28	0.279	3.637	2.163

Triple bond: N1#C2
Aromatic bonds: C6:C7, C6:C11, C7:C8, C8:C9, C9:C10, C10:C11

Angles: N1–C2–C3 179°, C2–C3–O4 110°, C2–C3–C5 110°, C2–C3–C12 109°, O4–C3–C5 106°, O4–C3–C12 111°, C5–C3–C12 112°, C3–C5–C6 115°, C5–C6–C7 120°, C5–C6–C11 121°, C7–C6–C11 119°, C6–C7–C8 121°, C7–C8–C9 120°, C8–C9–C10 120°, C9–C10–C11 120°, C6–C11–C10 121°, C3–C12–C13 112°, C12–C13–C14 122°, C12–C13–O15 115°, C14–C13–O15 59°, C13–C14–O15 60°, C13–O15–C14 61°

## C#C/C=C/CC#CC

atom	x (Å)	y (Å)	z (Å)
C1	-2.444	0.072	-3.347
C2	-1.794	0.154	-2.333
C3	-1.007	0.222	-1.146
C4	-1.175	1.169	-0.217
C5	-0.369	1.277	1.047
C6	0.649	0.243	1.209
C7	1.485	-0.617	1.332
C8	2.501	-1.653	1.489
H9	-3.021	0.008	-4.236
H10	-0.244	-0.533	-1.009
H11	-1.939	1.923	-0.358
H12	0.105	2.262	1.077
H13	-1.050	1.253	1.902
H14	2.370	-2.436	0.745
H15	2.436	-2.109	2.475
H16	3.500	-1.236	1.371

Double bond: C3=C4
Triple bonds: C1#C2, C6#C7

Angles: C1–C2–C3 179°, C2–C3–C4 123°, C3–C4–C5 125°, C4–C5–C6 115°, C5–C6–C7 179°, C6–C7–C8 180°

C3=C4 E: C2 and C5 on opposite sides

## C=C[C@H](OC/C=C/[C@@H]1CO1)SC

atom	x (Å)	y (Å)	z (Å)
C1	2.627	-1.957	-1.371
C2	2.215	-1.072	-2.277
C3	1.161	-0.043	-2.032
O4	0.790	-0.061	-0.685
C5	0.007	1.060	-0.295
C6	-0.231	0.967	1.172
C7	-1.450	0.931	1.706
C8	-1.703	0.875	3.163
C9	-1.423	2.023	4.034
O10	-0.562	0.885	4.014
S11	-0.251	-0.300	-3.173
C12	-0.761	-1.938	-2.620
H13	2.219	-1.961	-0.372
H14	3.385	-2.684	-1.620
H15	2.622	-1.072	-3.281
H16	1.530	0.949	-2.320
H17	0.559	1.976	-0.540
H18	-0.935	1.074	-0.848
H19	0.637	0.928	1.819
H20	-2.327	0.941	1.067
H21	-2.482	0.190	3.481
H22	-1.006	2.915	3.585
H23	-1.987	2.154	4.948
H24	-0.956	-1.925	-1.550
H25	-1.678	-2.173	-3.153
H26	-0.003	-2.681	-2.849

Double bonds: C1=C2, C6=C7

Angles: C1–C2–C3 124°, C2–C3–O4 110°, C2–C3–S11 110°, O4–C3–S11 113°, C3–O4–C5 114°, O4–C5–C6 108°, C5–C6–C7 123°, C6–C7–C8 124°, C7–C8–C9 121°, C7–C8–O10 117°, C9–C8–O10 59°, C8–C9–O10 59°, C8–O10–C9 62°, C3–S11–C12 99°

C3 [C@H]: H16, O4, S11 anticlockwise seen from C2
C6=C7 E: C5 and C8 on opposite sides

## CC(=O)N[C@H]1CC[C@H](OC(C)=O)C1

atom	x (Å)	y (Å)	z (Å)
C1	1.731	3.898	-0.938
C2	1.505	2.433	-0.650
O3	2.372	1.723	-0.165
N4	0.265	1.966	-0.939
C5	-0.158	0.602	-0.657
C6	0.712	-0.488	-1.334
C7	1.267	-1.341	-0.189
C8	0.235	-1.197	0.913
O9	-0.891	-2.027	0.528
C10	-1.802	-2.260	1.489
C11	-2.923	-3.112	0.970
O12	-1.720	-1.830	2.612
C13	-0.153	0.269	0.849
H14	2.753	4.032	-1.279
H15	1.608	4.456	-0.011
H16	1.041	4.295	-1.679
H17	-0.400	2.603	-1.336
H18	-1.175	0.535	-1.039
H19	0.088	-1.092	-1.990
H20	1.503	-0.042	-1.931
H21	2.203	-0.912	0.167
H22	1.430	-2.381	-0.462
H23	0.572	-1.512	1.897
H24	-3.493	-2.546	0.234
H25	-2.525	-3.994	0.472
H26	-3.569	-3.397	1.792
H27	0.626	0.849	1.341
H28	-1.103	0.472	1.337

Double bonds: C2=O3, C10=O12

Angles: C1–C2–O3 122°, C1–C2–N4 115°, O3–C2–N4 122°, C2–N4–C5 123°, N4–C5–C6 114°, N4–C5–C13 113°, C6–C5–C13 106°, C5–C6–C7 106°, C6–C7–C8 104°, C7–C8–O9 106°, C7–C8–C13 104°, O9–C8–C13 110°, C8–O9–C10 116°, O9–C10–C11 111°, O9–C10–O12 124°, C11–C10–O12 125°, C5–C13–C8 105°

C8 [C@H]: H23, O9, C13 anticlockwise seen from C7

## O=C(/C=C(\O)CO)COC(F)(F)F

atom	x (Å)	y (Å)	z (Å)
O1	-1.587	-1.353	1.081
C2	-0.646	-0.603	0.785
C3	-0.329	-0.226	-0.560
C4	-1.091	-0.707	-1.581
O5	-2.124	-1.512	-1.405
C6	-0.853	-0.388	-3.029
O7	0.155	0.565	-3.247
C8	0.185	-0.104	1.945
O9	1.156	0.838	1.484
C10	2.043	1.227	2.409
F11	2.787	0.211	2.861
F12	2.844	2.121	1.865
F13	1.456	1.776	3.479
H14	0.513	0.408	-0.776
H15	-2.186	-1.672	-0.428
H16	-0.538	-1.305	-3.525
H17	-1.810	-0.096	-3.469
H18	-0.169	1.422	-2.967
H19	-0.480	0.361	2.670
H20	0.675	-0.961	2.406

Double bonds: O1=C2, C3=C4

Angles: O1–C2–C3 123°, O1–C2–C8 116°, C3–C2–C8 121°, C2–C3–C4 119°, C3–C4–O5 124°, C3–C4–C6 124°, O5–C4–C6 112°, C4–C6–O7 114°, C2–C8–O9 110°, C8–O9–C10 115°, O9–C10–F11 112°, O9–C10–F12 108°, O9–C10–F13 112°, F11–C10–F12 108°, F11–C10–F13 107°, F12–C10–F13 109°

C3=C4 Z: C2 and O5 on the same side

## N#Cc1ccc([C@H]2N[C@@H]2C(=O)O)cc1

atom	x (Å)	y (Å)	z (Å)
N1	-3.160	-2.669	3.806
C2	-2.488	-2.055	3.089
C3	-1.655	-1.295	2.202
C4	-2.127	-0.101	1.656
C5	-1.315	0.629	0.802
C6	-0.033	0.180	0.486
C7	0.805	0.966	-0.452
N8	2.206	0.594	-0.582
C9	1.320	0.334	-1.711
C10	1.448	1.238	-2.880
O11	1.961	2.327	-2.837
O12	0.916	0.708	-3.991
C13	0.434	-1.011	1.040
C14	-0.370	-1.748	1.894
H15	-3.119	0.246	1.905
H16	-1.678	1.557	0.380
H17	0.563	2.018	-0.541
H18	2.747	1.427	-0.799
H19	1.085	-0.701	-1.911
H20	1.031	1.360	-4.692
H21	1.437	-1.338	0.807
H22	-0.010	-2.669	2.329

Double bond: C10=O11
Triple bond: N1#C2
Aromatic bonds: C3:C4, C3:C14, C4:C5, C5:C6, C6:C13, C13:C14

Angles: N1–C2–C3 180°, C2–C3–C4 120°, C2–C3–C14 120°, C4–C3–C14 120°, C3–C4–C5 120°, C4–C5–C6 121°, C5–C6–C7 119°, C5–C6–C13 120°, C7–C6–C13 121°, C6–C7–N8 118°, C6–C7–C9 120°, N8–C7–C9 59°, C7–N8–C9 62°, C7–C9–N8 59°, C7–C9–C10 116°, N8–C9–C10 117°, C9–C10–O11 124°, C9–C10–O12 112°, O11–C10–O12 124°, C6–C13–C14 120°, C3–C14–C13 120°